# Acidities of C#CCC(C)(N)O (calculated, gas phase, 298.15 K, ±1.8 kJ/mol)

ion formed: atom; deprotonation enthalpy (kJ/mol)
C#CCC(C)(N)[O-]: O; 1537.7
[C-]#CCC(C)(N)O: C; 1544.6
C#CCC(C)([NH-])O: N; 1590.3